**Geometry (computed, isolated molecules, Å, at the energy minimum)**

33
C15H11N5O2
H -3.030 0.040 -3.551
C 1.655 1.723 1.111
H 3.306 2.777 -0.629
H 1.640 -2.402 2.228
C 0.679 -3.166 -0.093
H 4.046 2.785 0.980
C 0.292 1.577 1.684
N 0.753 -0.644 2.605
C -0.137 0.383 2.294
C -1.928 2.328 2.057
C 0.157 -3.448 -1.326
C -0.973 -1.309 -1.223
C 3.270 3.225 0.360
C -1.839 -0.364 -1.822
C -2.362 -0.647 -3.052
C -0.645 2.581 1.579
H -2.430 -2.100 -4.656
C -2.021 -1.870 -3.680
H 1.341 -3.859 0.406
N -2.274 1.180 2.630
H -2.715 3.065 1.987
C 0.349 -1.939 0.535
O 1.983 3.016 0.954
N -1.373 0.216 2.772
N -1.226 -2.776 -3.159
H -0.393 3.526 1.122
C -0.701 -2.504 -1.931
H 0.375 -4.365 -1.854
H 3.389 4.301 0.301
H -2.061 0.548 -1.285
N -0.444 -1.037 -0.005
C 0.942 -1.653 1.861
O 2.377 0.811 0.799

Structure: COC(=O)c1ccnnc1/N=C\c1ccc2ncccc2n1

24
C10H12O2
H 3.784 2.189 0.280
H 2.831 1.329 1.522
H -2.014 1.232 0.550
H -0.778 2.754 -1.025
C -1.605 0.859 -0.388
H 2.680 3.086 1.360
C -0.348 -3.242 0.003
H -0.879 -0.464 1.877
H -0.661 -3.363 -2.118
H -0.022 -4.268 0.096
C 2.845 2.157 0.819
C -0.429 1.744 -0.801
C 0.587 1.878 0.304
H 0.062 1.361 -1.693
H -1.408 -1.023 -2.328
O 1.834 1.978 -0.179
C -0.837 -1.103 1.005
C -0.706 -2.733 -1.241
C -1.127 -1.413 -1.357
C -0.416 -2.424 1.125
H -2.383 0.942 -1.147
C -1.197 -0.582 -0.238
O 0.327 1.918 1.480
H -0.141 -2.812 2.096

Structure: COC(=O)CCc1ccccc1

33
C14H17NO
H -3.901 -5.304 0.072
H -1.826 -3.716 2.544
H 2.359 -0.016 -2.145
H -3.240 -5.428 1.587
C 1.340 2.022 -0.583
H 3.242 2.943 -0.373
C -2.741 -3.727 0.603
H -0.610 0.351 -0.993
C 1.675 4.660 1.823
C -1.864 -3.240 1.573
H -0.421 -1.760 2.098
C -2.803 -3.072 -0.627
H 0.990 2.680 -2.643
C 1.948 0.815 -2.699
H 2.291 2.668 2.004
O 1.819 0.882 0.119
H 1.936 4.077 -0.714
H -2.054 -1.484 -1.844
H -3.487 -3.425 -1.388
C 1.406 1.856 -2.073
H 1.443 5.493 1.173
C -1.100 -1.486 0.077
C -1.065 -2.136 1.315
C -0.245 -0.336 -0.242
C 2.065 3.485 1.330
N -3.596 -4.798 0.887
C 0.963 -0.155 0.307
H 1.395 -0.876 0.988
H 1.983 0.773 -3.778
C 2.207 3.196 -0.131
H 1.583 4.820 2.887
H 0.304 2.208 -0.278
C -1.996 -1.971 -0.879

Structure: C=CC[C@@H](C=C)O/C=C/c1ccc(N)cc1

33
C13H16N2O2
C 1.833 -1.573 0.279
H -4.032 3.447 -0.180
H 2.460 -2.182 -0.354
C 0.159 -0.013 1.861
C 4.568 -1.043 0.357
C 0.449 -1.756 0.251
H -2.148 -1.858 0.152
N -2.550 0.174 0.617
C 1.526 0.182 1.904
H 4.316 -0.898 -0.695
H -1.361 -0.842 -1.591
H -0.350 2.025 -1.915
O 3.696 -0.307 1.195
C 0.688 0.412 -2.744
H -0.489 0.606 2.468
N 1.371 -0.056 -3.551
H -2.322 -1.460 1.850
H 5.563 -0.657 0.549
H -2.081 0.417 -2.597
H -4.504 1.864 0.508
H 4.537 -2.107 0.596
H -3.058 2.683 1.111
C 2.373 -0.592 1.102
C -3.674 2.510 0.231
C -0.189 0.967 -1.715
C -2.359 0.711 -0.515
H 1.967 0.933 2.544
C -1.904 -1.107 0.908
H 0.321 0.876 -0.755
C -1.535 0.227 -1.675
C -0.405 -0.981 1.021
O -2.901 1.911 -0.809
H 0.039 -2.511 -0.409

Structure: CO/C(CCC#N)=N/Cc1ccc(OC)cc1

38
C15H19F3S
F -3.887 -0.237 -2.970
C -1.628 0.109 -0.936
C 1.887 -0.038 2.097
H -3.432 1.213 -1.240
H 3.867 0.324 2.947
H -2.390 -0.448 -4.254
F -0.867 -0.851 2.308
H 0.748 -2.365 1.469
C 2.315 -0.984 0.969
S 3.792 -1.892 1.556
C 3.026 0.879 2.537
H -1.538 2.810 -1.570
C -0.619 0.167 1.376
C -1.638 -0.421 -2.239
F -2.523 1.383 -3.502
H 1.691 -2.832 0.068
C -2.591 0.036 -3.300
H 2.676 1.571 3.303
H -3.006 1.014 0.429
H -1.417 0.887 1.520
H 2.612 -0.393 0.099
C -2.588 1.214 -0.558
H 1.589 -0.664 2.943
H 0.967 1.502 0.891
C 0.201 -1.418 -0.387
H 0.508 1.498 2.583
C -0.691 -0.396 -0.020
C 0.156 -1.924 -1.680
C -1.933 2.595 -0.579
H -0.781 -1.827 -3.605
H 3.392 1.466 1.693
C -0.754 -1.426 -2.600
C 1.223 -1.983 0.566
H -1.109 2.661 0.132
H -2.658 3.367 -0.326
C 0.696 0.849 1.726
H 3.867 -2.732 0.519
H 0.836 -2.715 -1.967

Structure: CCc1c(C(F)F)ccc2c1[C@@H](F)C[C@H](C)[C@@H](S)C2

38
C15H19F3S
H -2.487 -1.464 -4.120
C -1.809 0.250 -1.202
H -0.483 -2.418 -0.311
C -0.309 -1.408 -2.476
H -0.290 1.110 3.396
C -0.322 1.392 2.348
S -0.676 -2.926 -1.535
H -0.182 -1.794 -3.490
H -3.126 -1.779 -2.507
H 2.719 -0.794 3.912
C 2.222 -1.241 0.062
H -1.106 0.397 -3.200
H -2.664 0.908 -1.371
C 1.842 -0.210 3.640
C -2.711 -1.008 -3.155
H 1.831 -1.441 -2.398
C -1.459 -0.398 -2.537
C 0.375 0.306 0.153
C 0.547 0.452 1.541
H 1.135 0.164 -2.607
C 2.407 -1.100 1.428
C -0.713 1.081 -0.549
H -2.133 -0.511 -0.487
F 2.048 1.066 4.073
H 3.197 -1.648 1.926
C 1.208 -0.550 -0.589
H 1.136 2.969 2.577
F 0.790 -0.694 4.362
C 0.120 2.849 2.206
H 0.103 3.176 1.167
H -3.471 -0.243 -3.311
F -0.129 1.910 -1.521
H -1.365 1.284 2.048
C 1.031 -0.780 -2.068
H -0.533 3.503 2.782
H -1.182 1.761 0.153
C 1.577 -0.270 2.167
H 2.862 -1.903 -0.505

Structure: CCc1c(C(F)F)ccc2c1[C@@H](F)C[C@H](C)[C@H](S)C2